**Computed reaction energies (gas phase, 298.15 K, ±0.7 kcal/mol)**

reaction: type | ΔH (kcal/mol) | ΔG (kcal/mol)
COC(=O)C(C)N=[N+]=[N-] + ClCl -> COC(=O)C(C)(Cl)N=[N+]=[N-] + Cl: chlorination of a saturated carbon | -29.1 | -28.2
CC(C)(C#N)CS + C -> CC + CC(C#N)CS: exchange of groups with methane | 5.1 | 3.8
Nc1ccc(C2=CC2)cc1 + BrBr -> Nc1ccc(C2(Br)CC2Br)cc1: addition of bromine to the C=C bond | -44.7 | -32.5
c1cnc2c[nH]nc2c1 + O[N+](=O)[O-] -> O=[N+]([O-])c1ccc2n[nH]cc2n1 + O: nitration of the aromatic ring with nitric acid | -29.1 | -27.8
CC(C)(CO)C(N)=O -> CC(C)(C=O)C(N)=O + [H][H]: loss of hydrogen from the alcohol | 19.0 | 10.2
CC(=O)Nc1nnc(CN)[nH]1 + C -> CC + NCc1nnc(NC=O)[nH]1: exchange of groups with methane | 9.5 | 9.4